Computed tautomers (isolated molecules, 298.15 K, ±1 to 4 kJ/mol):

| tautomer A | tautomer B | ΔH (A to B) (kJ/mol) | ΔG (A to B) (kJ/mol) | B at equilibrium (%) |
| --- | --- | --- | --- | --- |
| NC(=O)CF | N=C(O)CF | 51 | 53 | <1 |
| NC(=O)CF | NC(O)=CF | 112 | 113 | <1 |
| COC(=O)c1c(S)cccc1C(C)(C)C | COC(=O)C1C(=S)C=CC=C1C(C)(C)C | 86 | 87 | <1 |
| COC(=O)c1c(S)cccc1C(C)(C)C | COC(=O)C1=C(C(C)(C)C)C=CCC1=S | 103 | 102 | <1 |
| CC(=O)COC(=O)C(N)C(F)(F)F | C=C(O)COC(=O)C(N)C(F)(F)F | 41 | 46 | <1 |
| CC(=O)COC(=O)C(N)C(F)(F)F | C=C(O)COC(O)=C(N)C(F)(F)F | 131 | 135 | <1 |
| CC(=O)COC(=O)C(N)C(F)(F)F | CC(O)=COC(=O)C(N)C(F)(F)F | 36 | 37 | <1 |
| CC(=O)COC(=O)C(N)C(F)(F)F | CC(=O)COC(O)C(=N)C(F)(F)F | 98 | 98 | <1 |
| Cc1ccc2nc(C(F)(F)F)[nH]c2c1 | Cc1ccc2[nH]c(C(F)(F)F)nc2c1 | 0 | 0 | 48 |
| CNC(=O)C(N)C(=O)OC | CN=C(O)C(=N)C(O)OC | 131 | 136 | <1 |
| CNC(=O)C(N)C(=O)OC | CNC(=O)C(N)=C(O)OC | 37 | 39 | <1 |
| CNC(=O)C(N)C(=O)OC | CN=C(O)C(N)C(=O)OC | 55 | 57 | <1 |
| CNC(=O)C(N)C(=O)OC | CNC(=O)C(=N)C(O)OC | 79 | 82 | <1 |
| COc1[nH]c(C=Nc2nnon2)c2c1C1CCCCCC1C2 | COC1=NC(=CN=c2nno[nH]2)C2=C1C1CCCCCC1C2 | 113 | 111 | <1 |
| COc1[nH]c(C=Nc2nnon2)c2c1C1CCCCCC1C2 | COC1=NC(C=Nc2nnon2)C2=C1C1CCCCCC1C2 | 44 | 44 | <1 |
| COc1[nH]c(C=Nc2nnon2)c2c1C1CCCCCC1C2 | COC1=C2C(CC3CCCCCC23)C(C=Nc2nnon2)=N1 | 71 | 70 | <1 |
| COc1[nH]c(C=Nc2nnon2)c2c1C1CCCCCC1C2 | COC1=NC(=CNc2nnon2)C2CC3CCCCCC3=C12 | 16 | 15 | <1 |
| C=CCC(C)CC(=O)OC | C=CCC(C)C=C(O)OC | 111 | 113 | <1 |